## Conformers, computed (gas phase, atoms numbered as in the SMILES, hydrogens last, ±0.4 kJ/mol)

### C[Si](C)(C)[C@@]12CCCC[C@@H]1C[C@H](N)[C@@H](C[C@H](O)c1ncn[nH]1)C2

conformer  shape                                                                                                                                                                                                                                                                                                                                               energy above the lowest (kJ/mol)
1          C1-Si2-C5-C6 76°; C11-C12-N13-H45 -69°; C12-C14-C15-C16 -69°; C14-C15-C16-O17 79°; C15-C16-O17-H51 -54°; Si2 on C5 axial; C23 on C5 equatorial; C11 on C10 axial; Si2 on C5 equatorial; C6 on C5 axial; C9 on C10 equatorial; N13 on C12 equatorial; C15 on C14 equatorial; hydrogen bond N13-H···N19 2.27 Å; hydrogen bond O17-H···N13 1.76 Å      0.0
2          C1-Si2-C5-C6 -42°; C11-C12-N13-H45 -64°; C12-C14-C15-C16 -87°; C14-C15-C16-O17 -118°; C15-C16-O17-H51 -128°; Si2 on C5 axial; C23 on C5 equatorial; C11 on C10 axial; Si2 on C5 equatorial; C6 on C5 axial; C9 on C10 equatorial; N13 on C12 equatorial; C15 on C14 equatorial; hydrogen bond O17-H···N19 2.08 Å; hydrogen bond N22-H···N13 2.03 Å  9.7
3          C1-Si2-C5-C6 -175°; C11-C12-N13-H45 55°; C12-C14-C15-C16 -75°; C14-C15-C16-O17 69°; C15-C16-O17-H51 -52°; hydrogen bond O17-H···N13 1.79 Å                                                                                                                                                                                                          16.7
4          C1-Si2-C5-C6 178°; C11-C12-N13-H45 58°; C12-C14-C15-C16 -79°; C14-C15-C16-O17 73°; C15-C16-O17-H51 -48°; hydrogen bond O17-H···N13 1.78 Å                                                                                                                                                                                                           17.2

### C[Si](C)(C)[C@@]12CCCC[C@@H]1C[C@H](N)[C@H](C[C@@H](O)c1ncn[nH]1)C2

conformer  shape                                                                                                                                                                                                                                                                                                     energy above the lowest (kJ/mol)
1          C1-Si2-C5-C6 -39°; C11-C12-N13-H45 40°; C12-C14-C15-C16 65°; C14-C15-C16-O17 -72°; C15-C16-O17-H51 -151°; Si2 on C5 equatorial; C23 on C5 axial; C11 on C10 equatorial; Si2 on C5 axial; C6 on C5 equatorial; C9 on C10 axial; N13 on C12 axial; C15 on C14 equatorial                                    0.0
2          C1-Si2-C5-C6 -72°; C11-C12-N13-H45 43°; C12-C14-C15-C16 176°; C14-C15-C16-O17 -175°; C15-C16-O17-H51 -166°; Si2 on C5 equatorial; C23 on C5 axial; C11 on C10 equatorial; Si2 on C5 axial; C6 on C5 equatorial; C9 on C10 axial; N13 on C12 axial; C15 on C14 equatorial                                  0.8
3          C1-Si2-C5-C6 78°; C11-C12-N13-H45 -75°; C12-C14-C15-C16 65°; C14-C15-C16-O17 137°; C15-C16-O17-H51 152°; hydrogen bond O17-H···N19 2.18 Å; hydrogen bond N22-H···N13 1.85 Å                                                                                                                               0.9
4          C1-Si2-C5-C6 79°; C11-C12-N13-H45 47°; C12-C14-C15-C16 165°; C14-C15-C16-O17 -48°; C15-C16-O17-H51 -147°; Si2 on C5 equatorial; C23 on C5 axial; C11 on C10 equatorial; Si2 on C5 axial; C6 on C5 equatorial; C9 on C10 axial; N13 on C12 axial; C15 on C14 equatorial                                    5.6
5          C1-Si2-C5-C6 71°; C11-C12-N13-H45 -62°; C12-C14-C15-C16 168°; C14-C15-C16-O17 -49°; C15-C16-O17-H51 149°; Si2 on C5 equatorial; C23 on C5 axial; C11 on C10 equatorial; Si2 on C5 axial; C6 on C5 equatorial; C9 on C10 axial; N13 on C12 axial; C15 on C14 equatorial; hydrogen bond O17-H···N19 2.15 Å  11.7